Computed positions (Å), relaxed molecules. Atoms in the order of the SMILES, hydrogens last

Positions:
C1 -0.40 1.75 2.76
S2 -0.98 2.64 1.31
C3 0.06 1.87 0.08
O4 -0.36 0.51 -0.11
C5 0.36 -0.17 -1.02
O6 1.28 0.32 -1.63
C7 -0.13 -1.55 -1.15
C8 0.49 -2.38 -2.01
S9 0.10 -4.04 -2.34
H10 0.66 1.91 2.91
H11 -0.94 2.15 3.61
H12 -0.62 0.69 2.67
H13 -0.05 2.42 -0.85
H14 1.10 1.88 0.39
H15 -0.97 -1.85 -0.55
H16 1.33 -2.01 -2.58
H17 -0.94 -4.13 -1.49

Bonds of each atom but hydrogen, with their lengths:
C1: S2 1.80, H10 1.08, H11 1.08, H12 1.09
S2: C1 1.80, C3 1.79
C3: S2 1.79, O4 1.44, H13 1.09, H14 1.09
O4: C3 1.44, C5 1.34
C5: O4 1.34, O6 1.21, C7 1.47
O6: C5 1.21
C7: C5 1.47, C8 1.35, H15 1.07
C8: C7 1.35, S9 1.74, H16 1.08
S9: C8 1.74, H17 1.35

Double bonds: C5=O6, C7=C8

SMILES: CSCOC(=O)/C=C/S


Positions:
C1 -0.67 4.84 -1.37
O2 -1.33 4.03 -0.43
C3 -0.80 2.80 -0.18
C4 0.35 2.31 -0.79
C5 0.81 1.03 -0.46
C6 0.14 0.25 0.47
C7 0.60 -1.16 0.79
O8 1.96 -1.25 0.45
O9 0.41 -1.45 2.16
C10 -0.23 -2.20 0.04
C11 0.12 -3.60 0.44
C12 0.37 -4.63 -0.56
O13 1.47 -4.01 0.11
C14 -1.01 0.76 1.07
C15 -1.48 2.02 0.76
H16 -1.23 5.76 -1.43
H17 -0.64 4.36 -2.35
H18 0.35 5.06 -1.05
H19 0.90 2.90 -1.51
H20 1.70 0.65 -0.93
H21 2.17 -2.19 0.35
H22 0.98 -0.86 2.66
H23 -1.28 -2.02 0.24
H24 -0.06 -2.05 -1.03
H25 -0.18 -3.90 1.43
H26 0.22 -5.67 -0.31
H27 0.28 -4.38 -1.61
H28 -1.53 0.16 1.81
H29 -2.37 2.42 1.22

Bonds of each atom but hydrogen, with their lengths:
C1: O2 1.41, H16 1.08, H17 1.09, H18 1.09
O2: C1 1.41, C3 1.36
C3: O2 1.36, C4 1.39, C15 1.40
C4: C3 1.39, C5 1.40, H19 1.08
C5: C4 1.40, C6 1.39, H20 1.08
C6: C5 1.39, C7 1.52, C14 1.39
C7: C6 1.52, O8 1.40, O9 1.41, C10 1.53
O8: C7 1.40, H21 0.97
O9: C7 1.41, H22 0.96
C10: C7 1.53, C11 1.50, H23 1.08, H24 1.09
C11: C10 1.50, C12 1.46, O13 1.45, H25 1.08
C12: C11 1.46, O13 1.43, H26 1.08, H27 1.08
O13: C11 1.45, C12 1.43
C14: C6 1.39, C15 1.38, H28 1.09
C15: C3 1.40, C14 1.38, H29 1.08

Aromatic bonds: C3:C4, C3:C15, C4:C5, C5:C6, C6:C14, C14:C15

SMILES: COc1ccc(C(O)(O)C[C@H]2CO2)cc1